## Enthalpies of isomers (computed, gas phase, 298.15 K)

### C14H22F2N4O2 (±0.9 kcal/mol)

| isomer | relative enthalpy (kcal/mol) |
| --- | --- |
| C[C@@H]1C[C@@H]2CN[C@@H](F)N(C)[C@]2(F)[C@@H](/C=N\O)[C@H](C#N)C[C@@H]1O | 28.6 |
| CN[C@@]1([C@@H](C)c2noc(C(=O)NCC(F)F)c2C)CCCN1 | 0.0 |

### C5H9F3O2Si (±0.5 kcal/mol)

| isomer | relative enthalpy (kcal/mol) |
| --- | --- |
| O=CC[C@@H](C[SiH3])OC(F)(F)F | 53.2 |
| FC(F)(F)OCO[SiH2]C1CC1 | 39.6 |
| CC(=O)O[C@@H](C[SiH3])C(F)(F)F | 36.8 |
| CC(=O)CCO[SiH2]C(F)(F)F | 28.7 |
| C=C(C)CO[SiH2]OC(F)(F)F | 0.0 |

### C6H11FN2O (±0.2 kcal/mol)

| isomer | relative enthalpy (kcal/mol) |
| --- | --- |
| NC(=O)[C@@H]1CCC[C@H](F)N1 | 3.2 |
| NC(=O)[C@@H]1CCC[C@@H](F)N1 | 0.0 |

### C13H24N2O (±0.3 kcal/mol)

| isomer | relative enthalpy (kcal/mol) |
| --- | --- |
| O/N=C/[C@@H]1CCCC[C@H]2CCCNCC[C@@H]21 | 3.1 |
| O/N=C/[C@@H]1CCCC[C@@H]2CCCNCC[C@@H]21 | 1.8 |
| O/N=C/[C@@H]1CCCC[C@@H]2CCCNCC[C@H]21 | 1.0 |
| O/N=C/[C@@H]1CCCC[C@H]2CCCNCC[C@H]21 | 0.0 |

### C6H12SSi (±0.4 kcal/mol)

| isomer | relative enthalpy (kcal/mol) |
| --- | --- |
| CS/C=C\[C@@H]1C[C@H]1[SiH3] | 22.8 |
| CS/C(=C/[SiH3])C1CC1 | 21.6 |
| CSC1=CCC[C@@H]1[SiH3] | 0.3 |
| CS[C@@H]1CCC=C1[SiH3] | 0.0 |

### C8H11F3 (±0.2 kcal/mol)

| isomer | relative enthalpy (kcal/mol) |
| --- | --- |
| C=C[C@@H](F)C[C@@H](C=C)C(F)F | 0.5 |
| C=C[C@@H](F)C[C@H](C=C)C(F)F | 0.0 |

### C15H20N2O (±0.3 kcal/mol)

| isomer | relative enthalpy (kcal/mol) |
| --- | --- |
| O=C(Nc1ccccn1)[C@@H]1CCCC[C@@H]2CC[C@@H]21 | 2.4 |
| O=C(Nc1ccccn1)[C@@H]1CCCC[C@H]2CC[C@@H]21 | 0.5 |
| O=C(Nc1ccccn1)[C@@H]1CCCC[C@@H]2CC[C@H]21 | 0.2 |
| O=C(Nc1ccccn1)[C@@H]1CCCC[C@H]2CC[C@H]21 | 0.0 |

### C7H13N (±0.18 kcal/mol)

| isomer | relative enthalpy (kcal/mol) |
| --- | --- |
| C1CC[C@@H]2C[C@H]2NC1 | 9.9 |
| C1CC[C@@H]2C[C@@H]2NC1 | 0.0 |